Conformers (computed, gas phase, atoms numbered as in the SMILES, hydrogens last, ±0.004 eV):

O/N=C\c1[nH]c(C(F)F)nc1Cc1nnc(F)c(C(F)(F)F)n1

conformer: shape | energy above the lowest (eV)
1: H24-O1-N2-C3 180°; N2-C3-C4-N5 -2°; N5-C6-C7-F8 60°; N10-C11-C12-C13 -93°; C11-C12-C13-N14 116°; hydrogen bond N5-H···O1 2.07 Å | 0.000
2: H24-O1-N2-C3 180°; N2-C3-C4-N5 1°; N5-C6-C7-F8 51°; N10-C11-C12-C13 104°; C11-C12-C13-N14 98°; hydrogen bond N5-H···O1 2.07 Å | 0.007
3: H24-O1-N2-C3 180°; N2-C3-C4-N5 0°; N5-C6-C7-F8 -60°; N10-C11-C12-C13 -110°; C11-C12-C13-N14 -103°; hydrogen bond N5-H···O1 2.07 Å | 0.008
4: H24-O1-N2-C3 -180°; N2-C3-C4-N5 3°; N5-C6-C7-F8 50°; N10-C11-C12-C13 94°; C11-C12-C13-N14 83°; hydrogen bond N5-H···O1 2.07 Å | 0.011

O/N=C/c1[nH]cnc1/C=N/[C@@H]1CCC[C@H](C(F)F)[C@H]1Br

1: H21-O1-N2-C3 180°; N2-C3-C4-N5 1°; N7-C8-C9-N10 -176°; C9-N10-C11-C12 -116°; C14-C15-C16-F17 57°; N10 on C11 equatorial; C16 on C15 equatorial; Br20 on C19 equatorial | 0.000
2: H21-O1-N2-C3 -180°; N2-C3-C4-N5 -1°; N7-C8-C9-N10 178°; C9-N10-C11-C12 -1°; C14-C15-C16-F17 -61°; N10 on C11 equatorial; C16 on C15 equatorial; Br20 on C19 equatorial | 0.146
3: H21-O1-N2-C3 180°; N2-C3-C4-N5 0°; N7-C8-C9-N10 -178°; C9-N10-C11-C12 -119°; C14-C15-C16-F17 145°; N10 on C11 equatorial; C16 on C15 equatorial; Br20 on C19 equatorial | 0.169
4: H21-O1-N2-C3 180°; N2-C3-C4-N5 -1°; N7-C8-C9-N10 -3°; C9-N10-C11-C12 -123°; C14-C15-C16-F17 -60°; N10 on C11 equatorial; C16 on C15 equatorial; Br20 on C19 equatorial | 0.196

O/N=C/c1[nH]cnc1/C=N\[C@@H]1CCC[C@@H](C(F)F)[C@H]1Br

1: H21-O1-N2-C3 180°; N2-C3-C4-N5 0°; N7-C8-C9-N10 7°; C9-N10-C11-C12 -88°; C14-C15-C16-F17 42°; N10 on C11 axial; C16 on C15 equatorial; Br20 on C19 axial | 0.000
2: H21-O1-N2-C3 179°; N2-C3-C4-N5 -1°; N7-C8-C9-N10 -10°; C9-N10-C11-C12 -154°; C14-C15-C16-F17 175°; N10 on C11 axial; C16 on C15 equatorial; Br20 on C19 axial | 0.027
3: H21-O1-N2-C3 179°; N2-C3-C4-N5 -5°; N7-C8-C9-N10 130°; C9-N10-C11-C12 -98°; C14-C15-C16-F17 -57°; N10 on C11 equatorial; C16 on C15 axial; Br20 on C19 equatorial | 0.042
4: H21-O1-N2-C3 -179°; N2-C3-C4-N5 -172°; N7-C8-C9-N10 17°; C9-N10-C11-C12 -94°; C14-C15-C16-F17 -62°; N10 on C11 axial; C16 on C15 equatorial; Br20 on C19 axial | 0.050
5: H21-O1-N2-C3 179°; N2-C3-C4-N5 -4°; N7-C8-C9-N10 135°; C9-N10-C11-C12 -114°; C14-C15-C16-F17 174°; N10 on C11 axial; C16 on C15 equatorial; Br20 on C19 axial | 0.107

O/N=C/c1[nH]cnc1/C=N\[C@@H]1CCC[C@H](C(F)F)[C@H]1Br

1: H21-O1-N2-C3 180°; N2-C3-C4-N5 0°; N7-C8-C9-N10 14°; C9-N10-C11-C12 -94°; C14-C15-C16-F17 -60°; N10 on C11 equatorial; C16 on C15 equatorial; Br20 on C19 equatorial | 0.000
2: H21-O1-N2-C3 180°; N2-C3-C4-N5 0°; N7-C8-C9-N10 -12°; C9-N10-C11-C12 -153°; C14-C15-C16-F17 65°; N10 on C11 axial; C16 on C15 axial; Br20 on C19 axial | 0.077
3: H21-O1-N2-C3 -178°; N2-C3-C4-N5 -167°; N7-C8-C9-N10 19°; C9-N10-C11-C12 -95°; C14-C15-C16-F17 58°; N10 on C11 equatorial; C16 on C15 equatorial; Br20 on C19 equatorial | 0.165
4: H21-O1-N2-C3 179°; N2-C3-C4-N5 0°; N7-C8-C9-N10 20°; C9-N10-C11-C12 -97°; C14-C15-C16-F17 161°; N10 on C11 equatorial; C16 on C15 equatorial; Br20 on C19 equatorial | 0.175
5: H21-O1-N2-C3 -179°; N2-C3-C4-N5 0°; N7-C8-C9-N10 -17°; C9-N10-C11-C12 77°; C14-C15-C16-F17 57°; N10 on C11 equatorial; C16 on C15 equatorial; Br20 on C19 equatorial | 0.219